Calculated conformers (isolated molecules, atoms numbered as in the SMILES, hydrogens last, ±0.4 kJ/mol)

CN(C)[C@H]1CSNC[C@H](C(C)(C)C)C1:

| conformer | shape | relative energy (kJ/mol) |
| --- | --- | --- |
| 1 | C1-N2-C4-C5 71°; C8-C9-C10-C11 -75° | 0.00 |
| 2 | C1-N2-C4-C5 -62°; C8-C9-C10-C11 -75° | 6.44 |
| 3 | C1-N2-C4-C5 73°; C8-C9-C10-C11 -55° | 7.83 |
| 4 | C1-N2-C4-C5 -72°; C8-C9-C10-C11 166° | 8.10 |
| 5 | C1-N2-C4-C5 -76°; C8-C9-C10-C11 169° | 11.15 |

CN(C)[C@H]1Cc2c(sc(Cl)c2S)CN1:

| conformer | shape | relative energy (kJ/mol) |
| --- | --- | --- |
| 1 | C1-N2-C4-C5 173°; C9-C11-S12-H24 2° | 0.00 |
| 2 | C1-N2-C4-C5 -73°; C9-C11-S12-H24 0° | 3.77 |
| 3 | C1-N2-C4-C5 50°; C9-C11-S12-H24 -153° | 4.38 |
| 4 | C1-N2-C4-C5 -55°; C9-C11-S12-H24 0° | 4.92 |
| 5 | C1-N2-C4-C5 172°; C9-C11-S12-H24 -3° | 6.95 |

CN(C)[C@H]1Cc2nnsc2C1:

| conformer | shape | relative energy (kJ/mol) |
| --- | --- | --- |
| 1 | C1-N2-C4-C5 59° | 0.00 |
| 2 | C1-N2-C4-C5 -54° | 6.19 |

CN(C)[C@H]1N[C@H](/C=C(/OC(F)(F)F)[C@@H]2CCOC2)[C@H]([N+](=O)[O-])CS1:

| conformer | shape | relative energy (kJ/mol) |
| --- | --- | --- |
| 1 | C1-N2-C4-N5 -66°; N5-C6-C7-C8 131°; C7-C8-O9-C10 -6°; C8-O9-C10-F11 -177°; C7-C8-C14-C15 -124°; N2 on C4 equatorial; C7 on C6 axial; N20 on C19 equatorial | 0.00 |
| 2 | C1-N2-C4-N5 80°; N5-C6-C7-C8 129°; C7-C8-O9-C10 0°; C8-O9-C10-F11 180°; C7-C8-C14-C15 -122°; N2 on C4 equatorial; C7 on C6 axial; N20 on C19 equatorial | 12.35 |
| 3 | C1-N2-C4-N5 60°; N5-C6-C7-C8 137°; C7-C8-O9-C10 -5°; C8-O9-C10-F11 -178°; C7-C8-C14-C15 -122° | 16.65 |
| 4 | C1-N2-C4-N5 168°; N5-C6-C7-C8 -35°; C7-C8-O9-C10 3°; C8-O9-C10-F11 -62°; C7-C8-C14-C15 -127° | 23.06 |

CN(C)[C@H]1N[C@H](/C=C(\OC(F)(F)F)[C@@H]2CCOC2)[C@H]([N+](=O)[O-])CS1:

| conformer | shape | relative energy (kJ/mol) |
| --- | --- | --- |
| 1 | C1-N2-C4-N5 54°; N5-C6-C7-C8 160°; C7-C8-O9-C10 -84°; C8-O9-C10-F11 -121°; C7-C8-C14-C15 -121°; N2 on C4 axial; C7 on C6 equatorial; N20 on C19 axial; hydrogen bond N5-H···O22 2.29 Å | 0.00 |
| 2 | C1-N2-C4-N5 53°; N5-C6-C7-C8 123°; C7-C8-O9-C10 87°; C8-O9-C10-F11 165°; C7-C8-C14-C15 0°; N2 on C4 axial; C7 on C6 equatorial; N20 on C19 axial; hydrogen bond N5-H···O21 2.27 Å | 1.10 |
| 3 | C1-N2-C4-N5 167°; N5-C6-C7-C8 69°; C7-C8-O9-C10 117°; C8-O9-C10-F11 -166°; C7-C8-C14-C15 122°; N2 on C4 equatorial; C7 on C6 axial; N20 on C19 equatorial | 4.86 |
| 4 | C1-N2-C4-N5 60°; N5-C6-C7-C8 79°; C7-C8-O9-C10 -122°; C8-O9-C10-F11 -84°; C7-C8-C14-C15 -2°; N2 on C4 equatorial; C7 on C6 axial; N20 on C19 equatorial | 7.75 |
| 5 | C1-N2-C4-N5 62°; N5-C6-C7-C8 85°; C7-C8-O9-C10 128°; C8-O9-C10-F11 -164°; C7-C8-C14-C15 20°; N2 on C4 equatorial; C7 on C6 axial; N20 on C19 equatorial | 16.25 |

CN(C)[C@H]1N[C@]2([Si](C)(C)C)CC[C@H]3CCC[C@]32O1:

| conformer | shape | relative energy (kJ/mol) |
| --- | --- | --- |
| 1 | C1-N2-C4-N5 174°; N5-C6-Si7-C8 -165° | 0.00 |
| 2 | C1-N2-C4-N5 172°; N5-C6-Si7-C8 63° | 1.52 |
| 3 | C1-N2-C4-N5 -70°; N5-C6-Si7-C8 53° | 7.45 |
| 4 | C1-N2-C4-N5 -56°; N5-C6-Si7-C8 -165° | 7.92 |